Conformers (computed, gas phase, atoms numbered as in the SMILES, hydrogens last, machine-learned potential, ±0.004 eV):

COC(Br)(CC(=O)O)OC

conformer	shape	energy above the lowest (eV)
1	C1-O2-C3-Br4 -73°; O2-C3-C5-C6 -66°; C3-C5-C6-O7 -75°; C5-C6-O8-H16 -179°; O2-C3-O9-C10 174°	0.000
2	C1-O2-C3-Br4 69°; O2-C3-C5-C6 -53°; C3-C5-C6-O7 129°; C5-C6-O8-H16 8°; O2-C3-O9-C10 -46°; hydrogen bond O8-H···O9 1.92 Å	0.028
3	C1-O2-C3-Br4 71°; O2-C3-C5-C6 60°; C3-C5-C6-O7 -108°; C5-C6-O8-H16 -179°; O2-C3-O9-C10 -176°	0.035
4	C1-O2-C3-Br4 70°; O2-C3-C5-C6 -58°; C3-C5-C6-O7 -144°; C5-C6-O8-H16 -7°; O2-C3-O9-C10 -176°; hydrogen bond O8-H···O2 1.84 Å	0.093
5	C1-O2-C3-Br4 64°; O2-C3-C5-C6 87°; C3-C5-C6-O7 -73°; C5-C6-O8-H16 -179°; O2-C3-O9-C10 -45°	0.119

COC(Br)(C[C@H]1CO1)OC

conformer	shape	energy above the lowest (eV)
1	C1-O2-C3-Br4 -73°; O2-C3-C5-C6 -68°; C3-C5-C6-C7 -158°; O2-C3-O9-C10 177°	0.000
2	C1-O2-C3-Br4 68°; O2-C3-C5-C6 -175°; C3-C5-C6-C7 93°; O2-C3-O9-C10 -45°	0.060
3	C1-O2-C3-Br4 -65°; O2-C3-C5-C6 59°; C3-C5-C6-C7 98°; O2-C3-O9-C10 47°	0.063
4	C1-O2-C3-Br4 71°; O2-C3-C5-C6 62°; C3-C5-C6-C7 99°; O2-C3-O9-C10 178°	0.079
5	C1-O2-C3-Br4 70°; O2-C3-C5-C6 -56°; C3-C5-C6-C7 -170°; O2-C3-O9-C10 -177°	0.126

COC(C#N)(CBr)OC

conformer	shape	energy above the lowest (eV)
1	C1-O2-C3-C4 58°; O2-C3-C6-Br7 176°; O2-C3-O8-C9 -64°	0.000
2	C1-O2-C3-C4 65°; O2-C3-C6-Br7 70°; O2-C3-O8-C9 -177°	0.037
3	C1-O2-C3-C4 -5°; O2-C3-C6-Br7 -63°; O2-C3-O8-C9 60°	0.067
4	C1-O2-C3-C4 -66°; O2-C3-C6-Br7 177°; O2-C3-O8-C9 -113°	0.067
5	C1-O2-C3-C4 58°; O2-C3-C6-Br7 46°; O2-C3-O8-C9 -59°	0.108

COC(C#N)(CC=O)OC

conformer	shape	energy above the lowest (eV)
1	C1-O2-C3-C4 -60°; O2-C3-C6-C7 48°; C3-C6-C7-O8 -125°; O2-C3-O9-C10 58°	0.000
2	C1-O2-C3-C4 58°; O2-C3-C6-C7 -66°; C3-C6-C7-O8 -152°; O2-C3-O9-C10 -64°	0.046
3	C1-O2-C3-C4 -176°; O2-C3-C6-C7 85°; C3-C6-C7-O8 -122°; O2-C3-O9-C10 58°	0.053
4	C1-O2-C3-C4 65°; O2-C3-C6-C7 -178°; C3-C6-C7-O8 4°; O2-C3-O9-C10 117°	0.064
5	C1-O2-C3-C4 20°; O2-C3-C6-C7 52°; C3-C6-C7-O8 -142°; O2-C3-O9-C10 58°	0.096

COC(C#N)(C[Si](C)(C)C)OC

conformer	shape	energy above the lowest (eV)
1	C1-O2-C3-C4 -58°; O2-C3-C6-Si7 70°; C3-C6-Si7-C8 86°; O2-C3-O11-C12 64°	0.000
2	C1-O2-C3-C4 56°; O2-C3-C6-Si7 -55°; C3-C6-Si7-C8 -174°; O2-C3-O11-C12 -58°	0.003
3	C1-O2-C3-C4 -179°; O2-C3-C6-Si7 58°; C3-C6-Si7-C8 -47°; O2-C3-O11-C12 -57°	0.018
4	C1-O2-C3-C4 -64°; O2-C3-C6-Si7 -64°; C3-C6-Si7-C8 -63°; O2-C3-O11-C12 -102°	0.090
5	C1-O2-C3-C4 -56°; O2-C3-C6-Si7 -15°; C3-C6-Si7-C8 71°; O2-C3-O11-C12 62°	0.092

COC(C#N)(Cc1ccc(C(F)(F)F)cc1)OC

conformer	shape	energy above the lowest (eV)
1	C1-O2-C3-C4 178°; O2-C3-C6-C7 168°; C3-C6-C7-C8 -97°; C9-C10-C11-F12 -94°; O2-C3-O17-C18 -60°	0.000
2	C1-O2-C3-C4 58°; O2-C3-C6-C7 -62°; C3-C6-C7-C8 -94°; C9-C10-C11-F12 -82°; O2-C3-O17-C18 173°	0.014
3	C1-O2-C3-C4 -173°; O2-C3-C6-C7 60°; C3-C6-C7-C8 -85°; C9-C10-C11-F12 -85°; O2-C3-O17-C18 -61°	0.025
4	C1-O2-C3-C4 -10°; O2-C3-C6-C7 63°; C3-C6-C7-C8 96°; C9-C10-C11-F12 -137°; O2-C3-O17-C18 -59°	0.032
5	C1-O2-C3-C4 52°; O2-C3-C6-C7 -53°; C3-C6-C7-C8 -77°; C9-C10-C11-F12 32°; O2-C3-O17-C18 -56°	0.036